Calculated reaction enthalpies from bond strengths (gas phase, 298.15 K, bond dissociation enthalpies in kJ/mol, ±2 kJ/mol)

NC(C(=O)O)C(=O)NC[N+](=O)[O-] + methane, C → CC(C(=O)O)C(=O)NC[N+](=O)[O-] + ammonia, N: ΔH -9 kJ/mol
  broken: C-N in NC(C(=O)O)C(=O)NC[N+](=O)[O-] 345, C-H in methane, C 438
  formed: C-C in CC(C(=O)O)C(=O)NC[N+](=O)[O-] 343, N-H in ammonia, N 449

CC=Cc1ccc(F)cc1 + hydrogen, [H][H] → methane, C + C=Cc1ccc(F)cc1: ΔH -42 kJ/mol
  broken: C-C in CC=Cc1ccc(F)cc1 425, H-H in hydrogen, [H][H] 435
  formed: C-H in methane, C 438, C-H in C=Cc1ccc(F)cc1 464

COc1cccc(S)c1 + ammonia, N → methylamine, CN + Oc1cccc(S)c1: ΔH 2 kJ/mol
  broken: C-O in COc1cccc(S)c1 273, N-H in ammonia, N 449
  formed: C-N in methylamine, CN 352, O-H in Oc1cccc(S)c1 368